**Computed bonds broken and formed (isolated molecules, 298.15 K, bond dissociation enthalpies in kJ/mol, from a machine-learned potential, ±3 kJ/mol)**

CN=C(Cc1ccccc1)CC1CO1 + methane, C → CN=C(C)Cc1ccccc1 + methyloxirane, CC1CO1; broken C-C in CN=C(Cc1ccccc1)CC1CO1 360.2, C-H in methane, C 438.0; formed C-C in CN=C(C)Cc1ccccc1 370.3, C-H in methyloxirane, CC1CO1 417.1; ΔH 798.2 - 787.4 = 10.8 kJ/mol